Enthalpies of homolysis, calculated (isolated molecules, 298.15 K, ±0.5 kcal/mol):

C1=CC(C2CC2)CO1:

| bond | radicals formed | enthalpy of homolysis (kcal/mol) |
| --- | --- | --- |
| C-H | C1=C[C](C2CC2)CO1 + [H] | 81.1 |
| C-C | [CH]1C=COC1 + [CH]1CC1 | 81.2 |
| C-H | [CH]1OC=CC1C1CC1 + [H] | 94.1 |
| C-H | C1=CC([C]2CC2)CO1 + [H] | 106.1 |
| C-H | [CH]1CC1C1C=COC1 + [H] | 108.9 |
| C-H | [C]1=CC(C2CC2)CO1 + [H] | 115.9 |
| C-H | [C]1=COCC1C1CC1 + [H] | 118.4 |

CNCS(C)(=O)=O:

| bond | radicals formed | enthalpy of homolysis (kcal/mol) |
| --- | --- | --- |
| C-S | [CH2]NC + C[S](=O)=O | 64.9 |
| C-S | CNC[S](=O)=O + [CH3] | 66.2 |
| C-N | [CH3] + CS(=O)(=O)C[NH] | 83.1 |
| C-N | C[NH] + [CH2]S(C)(=O)=O | 86.2 |
| C-H | CN[CH]S(C)(=O)=O + [H] | 88.0 |
| C-H | [CH2]NCS(C)(=O)=O + [H] | 92.4 |
| N-H | C[N]CS(C)(=O)=O + [H] | 95.4 |
| C-H | [CH2]S(=O)(=O)CNC + [H] | 104.5 |

CS(=O)CC=C=O:

| bond | radicals formed | enthalpy of homolysis (kcal/mol) |
| --- | --- | --- |
| C-S | C[S]=O + [CH2]C=C=O | 43.4 |
| C-S | [CH3] + O=C=CC[S]=O | 55.4 |
| C-H | CS(=O)[CH]C=C=O + [H] | 87.9 |
| C-C | [CH2]S(C)=O + [CH]=C=O | 92.7 |
| C-H | CS(=O)C[C]=C=O + [H] | 101.6 |
| C-H | [CH2]S(=O)CC=C=O + [H] | 101.6 |

CC(=O)OC(C)N(C)C:

| bond | radicals formed | enthalpy of homolysis (kcal/mol) |
| --- | --- | --- |
| C-N | C[N]C(C)OC(C)=O + [CH3] | 80.4 |
| C-N | C[CH]OC(C)=O + C[N]C | 82.4 |
| C-O | CC([O])=O + C[CH]N(C)C | 87.0 |
| C-C | CC(=O)O[CH]N(C)C + [CH3] | 87.4 |
| C-C | [CH3] + CC(O[C]=O)N(C)C | 91.9 |
| C-H | [CH2]N(C)C(C)OC(C)=O + [H] | 93.8 |
| C-H | C[C](OC(C)=O)N(C)C + [H] | 97.2 |
| C-H | [CH2]C(=O)OC(C)N(C)C + [H] | 98.5 |
| C-O | C[C]=O + CC([O])N(C)C | 100.5 |
| C-H | [CH2]C(OC(C)=O)N(C)C + [H] | 102.7 |

COCNS(=O)(=O)CO:

| bond | radicals formed | enthalpy of homolysis (kcal/mol) |
| --- | --- | --- |
| C-S | COCN[S](=O)=O + [CH2]O | 72.3 |
| N-S | COC[NH] + O=[S](=O)CO | 76.1 |
| C-O | C[O] + [CH2]NS(=O)(=O)CO | 85.4 |
| C-O | [CH3] + [O]CNS(=O)(=O)CO | 85.6 |
| C-N | [CH2]OC + [NH]S(=O)(=O)CO | 91.6 |
| C-H | COCNS(=O)(=O)[CH]O + [H] | 92.9 |
| C-O | [CH2]S(=O)(=O)NCOC + [OH] | 96.8 |
| C-H | CO[CH]NS(=O)(=O)CO + [H] | 96.9 |
| C-H | [CH2]OCNS(=O)(=O)CO + [H] | 97.8 |
| N-H | COC[N]S(=O)(=O)CO + [H] | 106.7 |
| O-H | COCNS(=O)(=O)C[O] + [H] | 108.2 |

O=C(CCO)OCCO:

| bond | radicals formed | enthalpy of homolysis (kcal/mol) |
| --- | --- | --- |
| C-C | [CH2]C(=O)OCCO + [CH2]O | 85.2 |
| C-C | [CH2]OC(=O)CCO + [CH2]O | 87.3 |
| C-H | O=C(CCO)OC[CH]O + [H] | 91.6 |
| C-O | [O]C(=O)CCO + [CH2]CO | 91.9 |
| C-H | O=C(C[CH]O)OCCO + [H] | 95.0 |
| C-O | [CH2]COC(=O)CCO + [OH] | 95.4 |
| C-C | O=[C]OCCO + [CH2]CO | 96.1 |
| C-H | O=C([CH]CO)OCCO + [H] | 96.4 |
| C-O | [CH2]CC(=O)OCCO + [OH] | 97.4 |
| C-H | O=C(CCO)O[CH]CO + [H] | 99.4 |
| C-O | O=[C]CCO + [O]CCO | 100.9 |
| O-H | [O]CCOC(=O)CCO + [H] | 106.7 |
| O-H | [O]CCC(=O)OCCO + [H] | 107.8 |